# Calculated reaction energies (isolated molecules, 298.15 K, ±0.04 eV)

{"reaction": "CC(C)(C)COc1cccc(CN)c1 + chlorine, ClCl → CC(C)(C)COc1ccc(Cl)c(CN)c1 + hydrogen chloride, Cl", "delta_h_ev": -1.292}
{"reaction": "CC(C)(C)COc1cccc(N)c1 + chlorine, ClCl → CC(C)(C)C(Cl)Oc1cccc(N)c1 + hydrogen chloride, Cl", "delta_h_ev": -1.397}